Vibrations of C=CC[C@@H](C)S(C)(=O)=O, C6H12O2S (computed, gas phase, harmonic)

Frequencies (harmonic, cm-1): 53, 60, 88, 160, 189, 219, 239, 273, 279, 327, 356, 427, 449, 507, 538, 626, 731, 782, 891, 903, 944, 962, 967, 974, 1019, 1032, 1066, 1127, 1177, 1183, 1249, 1274, 1323, 1345, 1352, 1359, 1370, 1416, 1459, 1461, 1466, 1494, 1508, 1510, 1695, 3048, 3050, 3055, 3064, 3103, 3130, 3135, 3140, 3148, 3166, 3182, 3238
Zero-point energy: 462.3 kJ/mol
Entropy at 298.15 K (vibrations below 60 cm^-1 counted as 60): 428.4 J/(mol K)
Rotational constants (GHz): 2.793, 0.821, 0.758